One bond to hydrogen stretched or pressed, computed positions (Å) and forces (kcal/mol/Å, ±0.2). Atoms in the order of the SMILES, hydrogens last

molecule                               bond     relaxed length (Å)  length (Å)  force on H, away from its neighbour (kcal/mol/Å)  energy above the relaxed shape (kcal/mol)
NC(=O)[C@H](C=O)/C=C/C1CCC1            C8–H18   1.086               0.999       88.9                                              3.6
C=C/C=C(/CC)C(=O)[S@](C)=O             C6–H18   1.088               1.001       86.9                                              3.5
C#CC/C=C\OCC(=C)COC                    C5–H17   1.084               0.954       152.3                                             8.7
COc1ccc([C@H]2C(=O)NC(=O)[C@H]2CN)cc1  C16–H30  1.079               1.186       -65.3                                             3.9
CC(C)CNC(=O)CCF                        C1–H13   1.090               1.310       -90.8                                             12.2
CC(=O)OCC(=S)c1ccc(N)cc1               N12–H23  1.005               1.106       -77.9                                             4.3

NC(=O)[C@H](C=O)/C=C/C1CCC1

Positions:
N1 -3.422 0.818 1.811
C2 -2.235 1.467 1.729
O3 -1.645 1.922 2.688
C4 -1.598 1.528 0.342
C5 -2.523 1.733 -0.837
O6 -3.674 1.367 -0.904
C7 -0.841 0.252 0.059
C8 0.476 0.204 -0.145
C9 1.242 -1.037 -0.423
C10 2.476 -1.357 0.459
C11 3.190 -1.886 -0.803
C12 2.197 -1.058 -1.645
H13 -3.968 0.707 0.973
H14 -3.882 0.839 2.704
H15 -0.886 2.354 0.369
H16 -2.041 2.210 -1.706
H17 -1.435 -0.656 0.027
H18 1.004 1.051 -0.100
H19 0.572 -1.897 -0.456
H20 2.332 -2.032 1.299
H21 2.938 -0.437 0.817
H22 3.024 -2.954 -0.933
H23 4.250 -1.675 -0.915
H24 1.817 -1.482 -2.573
H25 2.585 -0.058 -1.841

Forces:
N1 -0.1 0.0 0.8
C2 -0.4 0.0 -0.1
O3 0.3 0.1 0.2
C4 0.9 0.4 0.3
C5 -0.6 0.1 -0.7
O6 0.5 0.1 0.2
C7 -1.5 -3.2 -0.1
C8 -44.5 -71.6 -3.9
C9 -1.9 -1.0 -0.1
C10 0.3 0.1 -0.2
C11 0.4 0.2 0.2
C12 -0.4 0.0 0.0
H13 -0.2 0.0 -0.4
H14 0.3 -0.1 -0.3
H15 -0.3 -0.1 0.0
H16 0.0 0.0 0.1
H17 -0.1 0.5 0.0
H18 47.1 75.3 4.0
H19 0.3 -0.6 -0.1
H20 -0.1 -0.1 0.3
H21 0.1 0.1 0.0
H22 -0.2 0.0 0.0
H23 0.0 0.0 0.0
H24 0.1 0.2 0.0
H25 0.2 -0.1 -0.1

C=C/C=C(/CC)C(=O)[S@](C)=O

Positions:
C1 0.207 0.530 -3.712
C2 0.392 0.498 -2.387
C3 -0.677 0.124 -1.479
C4 -0.627 0.051 -0.132
C5 -1.809 -0.373 0.697
C6 -2.215 0.690 1.716
C7 0.628 0.403 0.573
O8 1.344 1.344 0.338
S9 1.110 -0.693 2.016
C10 2.835 -0.787 1.517
O11 0.529 -2.047 1.844
H12 -0.752 0.287 -4.151
H13 1.007 0.807 -4.383
H14 1.353 0.762 -1.969
H15 -1.614 -0.157 -1.949
H16 -2.639 -0.568 0.017
H17 -1.577 -1.306 1.208
H18 -3.012 0.387 2.241
H19 -2.464 1.629 1.222
H20 -1.412 0.890 2.427
H21 3.233 0.220 1.436
H22 3.342 -1.347 2.297
H23 2.891 -1.319 0.569

Forces:
C1 0.0 0.3 -1.1
C2 0.2 -0.3 0.8
C3 0.2 0.2 0.5
C4 0.5 -0.2 -0.2
C5 0.8 0.4 -1.5
C6 65.5 25.9 -42.6
C7 -0.6 -0.4 -0.4
O8 0.1 0.3 0.1
S9 0.0 0.2 0.0
C10 0.0 -0.3 -0.3
O11 -0.1 -0.1 0.1
H12 0.5 -0.1 0.3
H13 -0.5 -0.1 0.2
H14 -0.3 0.1 -0.2
H15 -0.1 0.0 -0.2
H16 0.3 0.0 0.2
H17 0.0 -0.3 0.3
H18 -69.2 -26.7 45.3
H19 1.4 0.3 -0.5
H20 1.1 0.4 -1.1
H21 0.1 -0.1 0.0
H22 0.2 0.0 0.0
H23 -0.1 0.3 0.2

C#CC/C=C\OCC(=C)COC

Positions:
C1 -0.429 2.737 2.684
C2 -0.582 1.541 2.671
C3 -0.789 0.092 2.636
C4 -1.695 -0.318 1.510
C5 -1.365 -1.220 0.588
O6 -0.182 -1.898 0.628
C7 0.293 -2.285 -0.663
C8 0.630 -1.095 -1.512
C9 0.064 -0.900 -2.701
C10 1.654 -0.154 -0.928
O11 1.752 1.074 -1.603
C12 0.748 1.984 -1.197
H13 -0.291 3.789 2.702
H14 -1.210 -0.223 3.594
H15 0.172 -0.412 2.532
H16 -2.669 0.143 1.442
H17 -1.950 -1.450 -0.129
H18 1.177 -2.888 -0.461
H19 -0.452 -2.910 -1.163
H20 -0.667 -1.598 -3.088
H21 0.330 -0.047 -3.308
H22 2.638 -0.626 -0.983
H23 1.429 0.008 0.132
H24 0.826 2.196 -0.127
H25 0.903 2.899 -1.761
H26 -0.253 1.597 -1.402

Forces:
C1 -0.1 -1.4 -0.1
C2 0.0 2.0 0.0
C3 -0.2 -0.4 0.9
C4 2.6 -0.1 1.5
C5 88.6 36.8 111.2
O6 3.3 0.2 2.3
C7 -1.1 0.1 -0.2
C8 -0.3 0.0 0.2
C9 -0.2 0.0 -0.6
C10 0.4 -0.1 -0.4
O11 0.3 0.2 -0.3
C12 -0.7 -0.1 0.4
H13 0.1 -0.1 0.0
H14 0.2 0.2 -0.5
H15 -0.3 -0.1 -0.1
H16 -0.3 0.1 -0.1
H17 -93.1 -36.7 -114.8
H18 0.2 -0.4 0.0
H19 0.4 0.0 -0.3
H20 0.3 0.3 0.1
H21 -0.1 -0.3 0.3
H22 -0.1 0.0 0.1
H23 -0.1 0.0 0.3
H24 0.0 0.0 -0.2
H25 0.0 0.0 -0.1
H26 0.3 0.1 0.1

COc1ccc([C@H]2C(=O)NC(=O)[C@H]2CN)cc1

Positions:
C1 -0.402 2.882 -3.892
O2 0.601 1.925 -3.613
C3 0.617 1.399 -2.361
C4 1.639 0.484 -2.099
C5 1.737 -0.097 -0.848
C6 0.823 0.199 0.168
C7 0.952 -0.516 1.483
C8 0.378 0.191 2.702
O9 0.344 1.369 2.944
N10 -0.050 -0.806 3.569
C11 -0.104 -2.064 3.009
O12 -0.512 -3.056 3.563
C13 0.358 -1.942 1.566
C14 -0.850 -2.183 0.661
N15 -1.953 -1.304 1.049
C16 -0.186 1.114 -0.105
C17 -0.295 1.717 -1.358
H18 -1.399 2.450 -3.789
H19 -0.244 3.190 -4.920
H20 -0.313 3.748 -3.234
H21 2.346 0.255 -2.884
H22 2.541 -0.798 -0.655
H23 2.019 -0.599 1.713
H24 -0.427 -0.600 4.480
H25 1.106 -2.709 1.367
H26 -0.561 -1.952 -0.364
H27 -1.107 -3.243 0.708
H28 -2.531 -1.751 1.749
H29 -2.546 -1.105 0.257
H30 -0.970 1.395 0.740
H31 -1.086 2.429 -1.530

Forces:
C1 -0.1 -0.1 0.5
O2 -0.1 0.4 -0.5
C3 0.5 -1.1 1.3
C4 -0.2 0.5 0.0
C5 -0.5 0.3 -0.7
C6 -1.6 0.8 1.9
C7 -0.2 -0.2 0.5
C8 0.4 0.3 -0.1
O9 0.1 -0.5 0.4
N10 0.2 0.5 -0.5
C11 -0.2 0.0 -0.1
O12 0.1 0.0 -0.1
C13 0.3 -0.8 0.2
C14 0.2 0.5 -0.5
N15 -0.3 -0.4 0.1
C16 -40.1 14.6 42.5
C17 -1.1 0.6 1.0
H18 0.1 0.1 -0.2
H19 0.0 0.0 -0.1
H20 0.0 -0.1 -0.2
H21 0.0 0.0 0.0
H22 0.0 -0.1 0.2
H23 0.2 0.0 0.1
H24 -0.1 -0.1 0.3
H25 -0.3 0.4 0.1
H26 -0.2 0.0 0.3
H27 0.0 -0.1 0.0
H28 0.0 -0.1 0.0
H29 0.1 0.0 0.0
H30 43.2 -15.5 -46.5
H31 -0.1 0.1 -0.2

CC(C)CNC(=O)CCF

Positions:
C1 -1.698 0.581 -0.511
C2 -0.586 0.952 -1.483
C3 -0.884 2.273 -2.180
C4 0.765 1.051 -0.778
N5 1.184 -0.191 -0.159
C6 1.056 -0.419 1.170
O7 0.676 0.424 1.964
C8 1.420 -1.815 1.635
C9 0.231 -2.458 2.306
F10 -0.762 -2.676 1.354
H11 -1.784 1.340 0.269
H12 -1.510 -0.375 -0.026
H13 -2.845 0.501 -1.138
H14 -0.511 0.168 -2.245
H15 -0.960 3.079 -1.447
H16 -1.828 2.224 -2.719
H17 -0.100 2.538 -2.891
H18 0.711 1.792 0.019
H19 1.533 1.367 -1.486
H20 1.393 -0.975 -0.751
H21 2.223 -1.718 2.367
H22 1.772 -2.448 0.820
H23 0.486 -3.424 2.737
H24 -0.178 -1.800 3.068

Forces:
C1 -65.8 -4.0 -37.9
C2 -4.8 -0.2 -4.1
C3 1.1 0.3 0.4
C4 -0.5 0.2 2.2
N5 0.0 0.3 -0.7
C6 0.2 -0.7 0.1
O7 -0.3 0.6 0.3
C8 0.0 -0.1 0.0
C9 0.2 -0.8 -0.7
F10 0.2 0.2 0.2
H11 -4.4 -0.1 -2.2
H12 -4.1 -1.1 -2.1
H13 79.2 5.5 44.1
H14 0.0 0.2 0.3
H15 0.0 -0.1 -0.1
H16 -0.5 -0.3 -0.1
H17 0.1 0.0 0.2
H18 0.5 -0.3 -0.3
H19 -0.7 -0.2 -0.1
H20 0.1 -0.1 0.2
H21 -0.2 0.1 0.0
H22 0.0 -0.1 0.0
H23 0.1 0.1 -0.1
H24 -0.5 0.5 0.6

CC(=O)OCC(=S)c1ccc(N)cc1

Positions:
C1 -2.547 0.668 -2.473
C2 -1.192 0.033 -2.561
O3 -0.975 -1.108 -2.879
O4 -0.237 0.916 -2.210
C5 1.126 0.463 -2.244
C6 1.799 0.813 -0.937
S7 3.154 1.727 -0.979
C8 1.211 0.282 0.291
C9 0.335 -0.814 0.265
C10 -0.191 -1.337 1.433
C11 0.122 -0.769 2.670
N12 -0.365 -1.315 3.843
C13 0.988 0.333 2.704
C14 1.522 0.840 1.538
H15 -2.565 1.586 -3.055
H16 -3.297 -0.027 -2.831
H17 -2.746 0.931 -1.435
H18 1.146 -0.611 -2.424
H19 1.628 0.979 -3.056
H20 0.074 -1.288 -0.671
H21 -0.847 -2.197 1.390
H22 -1.197 -1.872 3.757
H23 -0.380 -0.642 4.721
H24 1.238 0.784 3.656
H25 2.192 1.688 1.572

Forces:
C1 0.2 -0.1 0.6
C2 -0.3 -0.6 -0.2
O3 -0.1 0.5 0.2
O4 0.4 0.0 0.0
C5 -0.2 -0.2 0.1
C6 0.5 0.4 -0.3
S7 -0.2 0.1 0.2
C8 -0.7 -0.7 -0.3
C9 0.5 0.6 -0.2
C10 -0.9 -1.2 0.1
C11 0.1 2.8 2.7
N12 2.0 43.2 58.7
C13 0.4 0.4 -0.1
C14 0.7 0.0 0.3
H15 0.0 0.2 -0.2
H16 0.0 -0.1 -0.1
H17 0.0 -0.1 -0.2
H18 -0.1 0.1 -0.1
H19 0.0 0.0 0.0
H20 0.0 -0.1 0.0
H21 0.1 0.2 -0.1
H22 -1.4 1.3 1.8
H23 -0.5 -46.5 -62.5
H24 -0.4 -0.2 -0.4
H25 -0.2 0.0 0.1